## Enthalpies of homolysis of [N-]=[N+]=NCC[SiH3], calculated (isolated molecules, 298.15 K, machine-learned potential, ±0.018 eV)

bond,radicals formed,enthalpy of homolysis (eV)
C-N,[N]=[N+]=[N-] + [CH2]C[SiH3],3.041
C-C,[CH2]N=[N+]=[N-] + [CH2][SiH3],3.411
C-Si,[CH2]CN=[N+]=[N-] + [SiH3],3.760
C-H,[N-]=[N+]=N[CH]C[SiH3] + [H],3.885
C-H,[N-]=[N+]=NC[CH][SiH3] + [H],4.283
Si-H,[N-]=[N+]=NCC[SiH2] + [H],4.011